Tautomers, computed (isolated molecules, 298.15 K, ±0.3 kcal/mol)

tautomer A: tautomer B | ΔH (A to B) (kcal/mol) | ΔG (A to B) (kcal/mol) | B at equilibrium (%)
Sc1cc(S)on1: S=c1cc(S)o[nH]1 | 9.5 | 9.9 | <1
Sc1cc(S)on1: S=c1cc(S)[nH]o1 | 10.0 | 11.1 | <1
Sc1cc(S)on1: S=C1CC(=S)ON1 | 10.5 | 11.6 | <1
Sc1cc(S)on1: S=C1CC(S)=NO1 | 5.6 | 6.6 | <1
Sc1ccon1: S=c1cco[nH]1 | 9.9 | 10.2 | <1